Calculated positions (Å) and forces (kcal/mol/Å, ±0.2), distorted molecules. Atoms in the order of the SMILES, hydrogens last

# CP(C)C1=C[C@H]([N+](=O)[O-])C1

Energy above the relaxed shape: 36.2 kcal/mol

atom,x (Å),y (Å),z (Å),Fx (kcal/mol/Å),Fy (kcal/mol/Å),Fz (kcal/mol/Å)
C1,-0.699,-0.485,-2.533,-74.8,-62.6,-19.7
P2,-1.120,-1.278,-0.964,38.6,-20.3,38.9
C3,0.446,-2.417,-0.681,-13.9,70.1,-53.0
C4,-0.499,-0.011,0.196,-27.6,31.7,-33.4
C5,-0.428,1.347,0.009,12.2,15.9,-32.1
C6,-0.158,1.573,1.448,-44.9,76.1,63.4
N7,1.172,2.122,1.870,-35.6,25.7,132.0
O8,2.025,2.223,1.074,47.3,6.5,-31.5
O9,1.266,2.467,3.194,-6.3,-31.3,-113.6
C10,-0.265,0.113,1.693,-5.0,-73.9,1.3
H11,-1.439,0.268,-2.763,-1.9,3.4,-4.4
H12,0.237,-0.138,-2.566,81.9,35.6,-1.7
H13,-0.780,-1.338,-3.278,-1.1,26.0,13.2
H14,0.433,-2.778,0.279,1.0,-17.3,52.9
H15,1.375,-1.860,-0.932,-14.2,-5.6,9.7
H16,0.357,-3.196,-1.368,-2.5,-34.6,-23.9
H17,-0.484,2.099,-0.871,0.7,-37.4,37.3
H18,-0.900,2.230,2.120,33.0,-32.6,-39.4
H19,-1.143,-0.310,2.270,28.5,18.2,-4.8
H20,0.697,-0.377,1.948,-15.4,6.3,9.0

# NC(=O)/C=C(\c1ccccc1)C1CC1

Energy above the relaxed shape: 105.2 kcal/mol

atom,x (Å),y (Å),z (Å),Fx (kcal/mol/Å),Fy (kcal/mol/Å),Fz (kcal/mol/Å)
N1,-2.261,-1.751,-0.442,-112.2,68.0,40.3
C2,-2.772,-0.398,0.045,49.1,-85.5,32.8
O3,-3.797,-0.275,0.700,20.4,-4.3,-36.1
C4,-1.760,0.681,-0.061,-204.9,33.1,-31.9
C5,-0.547,0.827,-0.077,253.1,-72.4,23.4
C6,0.308,-0.480,0.401,14.1,99.8,-64.8
C7,1.442,-0.820,-0.286,27.6,52.4,-90.1
C8,2.327,-1.753,0.158,62.2,-93.6,-45.4
C9,2.075,-2.534,1.255,-157.7,135.4,47.7
C10,0.850,-2.046,2.163,89.7,43.8,-156.4
C11,0.135,-0.941,1.642,-58.8,-36.3,86.3
C12,0.349,2.012,-0.401,-26.7,-65.1,36.1
C13,-0.160,3.114,-1.069,-121.3,69.0,-69.6
C14,0.763,2.307,-1.828,-15.7,-63.1,-0.6
H15,-1.307,-1.832,-0.622,32.6,-8.2,-0.6
H16,-2.835,-2.484,0.027,29.4,15.6,-18.6
H17,-2.220,1.622,-0.261,-26.6,15.4,-3.2
H18,1.779,-0.261,-1.297,-28.7,-30.2,55.1
H19,3.136,-2.264,-0.597,-38.8,45.2,42.8
H20,2.573,-3.296,1.601,66.0,-92.4,33.0
H21,0.580,-2.579,2.952,-22.2,-43.7,80.4
H22,-0.785,-0.443,2.139,37.8,-30.5,-3.3
H23,1.017,2.261,0.339,37.4,0.1,37.0
H24,0.017,4.129,-0.864,19.5,21.3,14.4
H25,-1.230,3.084,-1.459,30.5,-5.3,14.9
H26,0.364,1.468,-2.409,6.8,21.5,-12.5
H27,1.750,2.596,-1.941,37.4,10.1,-11.1

# O=CC1COOC1

Energy above the relaxed shape: 2.1 kcal/mol

atom,x (Å),y (Å),z (Å),Fx (kcal/mol/Å),Fy (kcal/mol/Å),Fz (kcal/mol/Å)
O1,2.046,-1.192,-0.673,-12.4,-3.4,18.0
C2,1.262,-1.055,0.246,9.2,0.7,-8.4
C3,0.349,0.160,0.367,-21.9,-23.6,21.2
C4,0.184,1.012,-0.873,18.0,3.6,-2.2
O5,-1.048,0.635,-1.433,-8.9,-6.0,0.8
O6,-1.898,0.530,-0.247,0.3,-2.4,-0.1
C7,-1.140,-0.313,0.611,18.5,10.5,-22.6
H8,1.185,-1.835,1.075,0.8,16.7,-17.4
H9,0.660,0.721,1.244,4.9,4.0,-0.2
H10,0.194,2.080,-0.649,-0.8,-1.6,1.9
H11,0.964,0.772,-1.598,-4.0,1.3,-1.6
H12,-1.271,-1.359,0.353,-0.5,-5.2,-4.9
H13,-1.510,-0.147,1.598,-3.3,5.5,15.5

# CO[C@H](N)C(=O)NCc1ccco1

Energy above the relaxed shape: 23.4 kcal/mol

atom,x (Å),y (Å),z (Å),Fx (kcal/mol/Å),Fy (kcal/mol/Å),Fz (kcal/mol/Å)
C1,1.732,3.377,-0.163,69.5,-10.0,49.2
O2,1.190,2.066,-0.199,7.4,4.1,4.3
C3,0.016,1.983,-0.964,-1.4,2.0,-1.6
N4,-1.063,2.708,-0.334,-0.3,0.3,0.2
C5,-0.310,0.504,-1.192,0.6,-2.0,-0.1
O6,-1.394,0.185,-1.656,0.9,0.8,0.4
N7,0.669,-0.370,-0.886,-1.5,0.5,-0.6
C8,0.429,-1.800,-0.958,0.2,0.0,-0.3
C9,-0.174,-2.349,0.284,1.1,0.2,-0.2
C10,-1.439,-2.685,0.634,-0.5,-0.3,0.4
C11,-1.381,-3.093,2.007,-0.1,-0.3,0.4
C12,-0.085,-2.968,2.380,-0.5,-0.1,0.0
O13,0.671,-2.516,1.344,-0.2,0.2,-0.1
H14,2.889,3.316,0.642,-86.8,5.4,-60.7
H15,2.006,3.701,-1.170,6.1,-1.1,2.8
H16,1.018,4.080,0.259,4.4,-0.1,5.5
H17,0.177,2.427,-1.954,-0.2,-0.1,0.0
H18,-1.858,2.713,-0.960,0.4,0.0,0.2
H19,-1.357,2.210,0.498,0.0,0.1,-0.1
H20,1.466,-0.007,-0.392,0.6,0.2,0.5
H21,1.374,-2.298,-1.168,-0.2,-0.1,0.1
H22,-0.253,-1.975,-1.787,0.1,0.0,0.3
H23,-2.301,-2.632,-0.006,-0.2,0.2,-0.2
H24,-2.192,-3.435,2.626,0.5,0.2,-0.3
H25,0.439,-3.155,3.298,0.0,-0.1,0.0

# C=C(C)[C@H]1CC[C@H]1COC

Energy above the relaxed shape: 3.3 kcal/mol

atom,x (Å),y (Å),z (Å),Fx (kcal/mol/Å),Fy (kcal/mol/Å),Fz (kcal/mol/Å)
C1,-2.045,0.006,-1.146,-0.5,-0.4,0.9
C2,-1.372,-0.718,-0.248,-0.7,2.4,-0.7
C3,-1.953,-1.063,1.091,0.1,-0.1,0.2
C4,0.000,-1.255,-0.503,-0.5,75.3,-19.1
C5,0.707,-1.082,-1.862,0.1,1.4,-0.5
C6,2.042,-0.925,-1.101,-0.1,-0.1,0.0
C7,1.243,-0.590,0.179,-0.2,2.2,-0.9
C8,1.120,0.899,0.380,0.3,0.4,-0.1
O9,0.350,1.151,1.535,0.1,-0.4,0.1
C10,0.095,2.525,1.695,-0.4,-0.3,-0.8
H11,-3.040,0.370,-0.929,-0.2,0.1,0.0
H12,-1.635,0.240,-2.117,0.4,0.1,-0.6
H13,-2.013,-2.147,1.211,-0.2,0.0,0.1
H14,-1.317,-0.675,1.887,-0.1,-0.2,-0.2
H15,-2.952,-0.648,1.210,0.2,-0.1,-0.1
H16,0.013,-2.230,-0.254,1.1,-80.3,20.5
H17,0.425,-0.154,-2.355,0.3,0.0,-0.1
H18,0.618,-1.900,-2.574,-0.1,0.0,0.1
H19,2.735,-0.164,-1.458,0.1,-0.1,0.0
H20,2.572,-1.871,-1.008,-0.1,0.2,0.0
H21,1.582,-1.048,1.106,0.0,-0.4,0.4
H22,0.644,1.367,-0.493,0.3,-0.3,0.3
H23,2.119,1.342,0.493,-0.2,0.0,-0.1
H24,-0.479,2.646,2.609,-0.3,0.1,0.4
H25,1.026,3.093,1.777,0.3,0.3,0.1
H26,-0.483,2.916,0.851,0.2,0.0,0.2

# O=Cc1cc[nH]n1

Energy above the relaxed shape: 14.6 kcal/mol

atom,x (Å),y (Å),z (Å),Fx (kcal/mol/Å),Fy (kcal/mol/Å),Fz (kcal/mol/Å)
O1,2.507,1.373,-0.221,0.7,0.0,0.3
C2,1.417,1.296,-0.739,-0.9,0.2,-0.6
C3,0.361,0.396,-0.268,0.5,-1.6,1.9
C4,0.382,-0.511,0.813,0.6,1.1,-0.9
C5,-0.864,-1.085,0.798,-2.8,-2.9,1.8
N6,-1.533,-0.522,-0.239,-103.1,-17.8,-36.0
N7,-0.813,0.382,-0.904,-5.7,-1.1,-1.8
H8,1.143,1.909,-1.613,0.1,-0.1,0.1
H9,1.196,-0.701,1.487,0.0,-0.1,0.3
H10,-1.320,-1.830,1.424,0.1,0.2,-0.3
H11,-2.661,-0.748,-0.597,110.5,22.0,35.2